Calculated vibrations (gas phase, harmonic)

CN(C)[C@@H](Br)CCCF, C6H13BrFN:

Harmonic vibrations (cm^-1): 39, 72, 109, 118, 158, 174, 203, 227, 236, 288, 329, 397, 436, 466, 576, 620, 771, 819, 906, 933, 1024, 1073, 1079, 1093, 1118, 1128, 1146, 1178, 1183, 1204, 1267, 1288, 1322, 1329, 1379, 1402, 1425, 1436, 1445, 1479, 1488, 1489, 1499, 1508, 1519, 1523, 1529, 3002, 3005, 3041, 3055, 3071, 3094, 3095, 3105, 3113, 3120, 3134, 3137, 3146
Zero-point energy: 499.7 kJ/mol
Entropy at 298.15 K (vibrations below 60 cm^-1 counted as 60): 445.1 J/(mol K)
Rotational constants (GHz): 1.514, 0.563, 0.469

CN(C)[C@@H](Br)CCc1cccs1, C9H14BrNS:

Harmonic vibrations (cm^-1): 24, 40, 49, 103, 134, 162, 172, 199, 201, 227, 307, 327, 372, 408, 442, 511, 536, 569, 600, 638, 667, 708, 760, 785, 839, 867, 893, 915, 949, 1010, 1054, 1068, 1078, 1096, 1117, 1138, 1142, 1177, 1184, 1212, 1232, 1285, 1295, 1350, 1368, 1378, 1398, 1437, 1444, 1478, 1482, 1485, 1488, 1496, 1507, 1512, 1528, 1579, 2999, 3003, 3049, 3068, 3092, 3098, 3102, 3116, 3132, 3142, 3145, 3207, 3223, 3256
Zero-point energy: 568.5 kJ/mol
Entropy at 298.15 K (vibrations below 60 cm^-1 counted as 60): 487.6 J/(mol K)
Rotational constants (GHz): 1.005, 0.321, 0.292

CN(C)CC[C@@H](Br)C#N, C6H11BrN2:

Harmonic vibrations (cm^-1): 36, 48, 86, 139, 170, 228, 250, 261, 336, 351, 408, 425, 433, 502, 576, 625, 799, 872, 962, 996, 1061, 1068, 1079, 1105, 1124, 1163, 1185, 1243, 1258, 1306, 1316, 1325, 1391, 1417, 1445, 1471, 1482, 1495, 1500, 1509, 1512, 1519, 2291, 2944, 2947, 2952, 3053, 3082, 3086, 3088, 3106, 3128, 3129, 3131
Zero-point energy: 439.1 kJ/mol
Entropy at 298.15 K (vibrations below 60 cm^-1 counted as 60): 432.9 J/(mol K)
Rotational constants (GHz): 1.522, 0.694, 0.523

CN(C)CC[C@@H](Br)C(F)F, C6H12BrF2N:

Harmonic vibrations (cm^-1): 33, 47, 80, 87, 161, 183, 210, 252, 264, 317, 343, 370, 403, 434, 512, 560, 656, 733, 804, 867, 945, 998, 1059, 1070, 1084, 1096, 1115, 1126, 1164, 1188, 1194, 1249, 1277, 1308, 1317, 1332, 1387, 1401, 1419, 1425, 1444, 1472, 1483, 1496, 1501, 1509, 1513, 1519, 2935, 2941, 2947, 3057, 3079, 3080, 3086, 3110, 3119, 3127, 3130, 3130
Zero-point energy: 479.4 kJ/mol
Entropy at 298.15 K (vibrations below 60 cm^-1 counted as 60): 455.0 J/(mol K)
Rotational constants (GHz): 1.063, 0.629, 0.441

CN(C)CC[C@@H](Br)C(N)=O, C6H13BrN2O:

Harmonic vibrations (cm^-1): 28, 37, 57, 92, 168, 200, 250, 261, 277, 302, 329, 357, 366, 396, 436, 517, 560, 623, 657, 730, 807, 878, 930, 971, 1064, 1071, 1078, 1104, 1110, 1126, 1166, 1184, 1248, 1250, 1305, 1314, 1322, 1387, 1397, 1416, 1444, 1472, 1483, 1496, 1501, 1509, 1515, 1520, 1616, 1750, 2928, 2938, 2944, 3058, 3074, 3079, 3085, 3108, 3127, 3128, 3131, 3600, 3739
Zero-point energy: 514.5 kJ/mol
Entropy at 298.15 K (vibrations below 60 cm^-1 counted as 60): 460.0 J/(mol K)
Rotational constants (GHz): 1.184, 0.634, 0.449

COC(=O)[C@@H](Br)CCBr, C5H8Br2O2:

Harmonic vibrations (cm^-1): 33, 40, 71, 104, 151, 174, 181, 224, 283, 338, 403, 453, 558, 599, 734, 766, 841, 935, 952, 1011, 1049, 1126, 1148, 1186, 1203, 1207, 1227, 1270, 1320, 1354, 1417, 1467, 1481, 1485, 1497, 1507, 1796, 3049, 3068, 3097, 3112, 3138, 3152, 3178, 3186
Zero-point energy: 338.4 kJ/mol
Entropy at 298.15 K (vibrations below 60 cm^-1 counted as 60): 449.1 J/(mol K)
Rotational constants (GHz): 1.088, 0.398, 0.335